## Calculated bond dissociation enthalpy by substituent (isolated molecules, 298.15 K, from a machine-learned potential, ±0.5 kcal/mol)

substituent: molecule, product, bond dissociation enthalpy (kcal/mol)
silyl: O=C1C=CC(=O)C([SiH3])=C1, O=C1[C]=CC(=O)C([SiH3])=C1 + [H], 112.9
H: O=C1C=CC(=O)C=C1, O=C1[C]=CC(=O)C=C1 + [H], 113.0
4-methylphenyl: Cc1ccc(C2=CC(=O)C=CC2=O)cc1, Cc1ccc(C2=CC(=O)[C]=CC2=O)cc1 + [H], 113.0
allyl: C=CCC1=CC(=O)C=CC1=O, C=CCC1=CC(=O)[C]=CC1=O + [H], 113.1
tert-butyl: CC(C)(C)C1=CC(=O)C=CC1=O, CC(C)(C)C1=CC(=O)[C]=CC1=O + [H], 113.1
dihydroxyboryl: O=C1C=CC(=O)C(B(O)O)=C1, O=C1[C]=CC(=O)C(B(O)O)=C1 + [H], 113.1
2-oxopropyl: CC(=O)CC1=CC(=O)C=CC1=O, CC(=O)CC1=CC(=O)[C]=CC1=O + [H], 113.2
4-fluorophenyl: O=C1C=CC(=O)C(c2ccc(F)cc2)=C1, O=C1[C]=CC(=O)C(c2ccc(F)cc2)=C1 + [H], 113.2
oxiranyl: O=C1C=CC(=O)C(C2CO2)=C1, O=C1[C]=CC(=O)C(C2CO2)=C1 + [H], 113.2
4-chlorophenyl: O=C1C=CC(=O)C(c2ccc(Cl)cc2)=C1, O=C1[C]=CC(=O)C(c2ccc(Cl)cc2)=C1 + [H], 113.2
propargyl: C#CCC1=CC(=O)C=CC1=O, C#CCC1=CC(=O)[C]=CC1=O + [H], 113.2
methoxycarbonyl: COC(=O)C1=CC(=O)C=CC1=O, COC(=O)C1=CC(=O)[C]=CC1=O + [H], 113.2
ethynyl: C#CC1=CC(=O)C=CC1=O, C#CC1=CC(=O)[C]=CC1=O + [H], 113.2
methylthio: CSC1=CC(=O)C=CC1=O, CSC1=CC(=O)[C]=CC1=O + [H], 113.2
difluoromethyl: O=C1C=CC(=O)C(C(F)F)=C1, O=C1[C]=CC(=O)C(C(F)F)=C1 + [H], 113.4
methylsulfonyl: CS(=O)(=O)C1=CC(=O)C=CC1=O, CS(=O)(=O)C1=CC(=O)[C]=CC1=O + [H], 113.6
cyano: N#CC1=CC(=O)C=CC1=O, N#CC1=CC(=O)[C]=CC1=O + [H], 113.7
carbamoyl: NC(=O)C1=CC(=O)C=CC1=O, NC(=O)C1=CC(=O)[C]=CC1=O + [H], 113.7
trifluoromethoxy: O=C1C=CC(=O)C(OC(F)(F)F)=C1, O=C1[C]=CC(=O)C(OC(F)(F)F)=C1 + [H], 113.8
carboxy: O=C1C=CC(=O)C(C(=O)O)=C1, O=C1[C]=CC(=O)C(C(=O)O)=C1 + [H], 114.1

2-furyl: [N-]=[N+]=NC(=O)Cc1ccco1, [N-]=[N+]=N[C]=O + [CH2]c1ccco1, 73.0
acetyl: CC(=O)CC(=O)N=[N+]=[N-], [CH2]C(C)=O + [N-]=[N+]=N[C]=O, 82.1
methoxycarbonyl: COC(=O)CC(=O)N=[N+]=[N-], [CH2]C(=O)OC + [N-]=[N+]=N[C]=O, 83.3
chloro: [N-]=[N+]=NC(=O)CCl, [N-]=[N+]=N[C]=O + [CH2]Cl, 83.4
nitro: [N-]=[N+]=NC(=O)C[N+](=O)[O-], [N-]=[N+]=N[C]=O + [CH2][N+](=O)[O-], 83.6
phenoxy: [N-]=[N+]=NC(=O)COc1ccccc1, [N-]=[N+]=N[C]=O + [CH2]Oc1ccccc1, 84.3
trifluoromethoxy: [N-]=[N+]=NC(=O)COC(F)(F)F, [N-]=[N+]=N[C]=O + [CH2]OC(F)(F)F, 85.3
bromo: [N-]=[N+]=NC(=O)CBr, [N-]=[N+]=N[C]=O + [CH2]Br, 85.3
carbamoyl: [N-]=[N+]=NC(=O)CC(N)=O, [N-]=[N+]=N[C]=O + [CH2]C(N)=O, 86.6
methylsulfinyl: CS(=O)CC(=O)N=[N+]=[N-], [CH2]S(C)=O + [N-]=[N+]=N[C]=O, 87.2
dihydroxyboryl: [N-]=[N+]=NC(=O)CB(O)O, [N-]=[N+]=N[C]=O + [CH2]B(O)O, 87.4
trifluoromethyl: [N-]=[N+]=NC(=O)CC(F)(F)F, [N-]=[N+]=N[C]=O + [CH2]C(F)(F)F, 88.2
chloromethyl: [N-]=[N+]=NC(=O)CCCl, [N-]=[N+]=N[C]=O + [CH2]CCl, 88.9
silyl: [N-]=[N+]=NC(=O)C[SiH3], [N-]=[N+]=N[C]=O + [CH2][SiH3], 89.0
fluoromethyl: [N-]=[N+]=NC(=O)CCF, [N-]=[N+]=N[C]=O + [CH2]CF, 89.9
ethyl: CCCC(=O)N=[N+]=[N-], [CH2]CC + [N-]=[N+]=N[C]=O, 90.4
allyl: C=CCCC(=O)N=[N+]=[N-], [CH2]CC=C + [N-]=[N+]=N[C]=O, 90.5
carboxymethyl: [N-]=[N+]=NC(=O)CCC(=O)O, [N-]=[N+]=N[C]=O + [CH2]CC(=O)O, 91.0
trimethylsilyl: C[Si](C)(C)CC(=O)N=[N+]=[N-], [CH2][Si](C)(C)C + [N-]=[N+]=N[C]=O, 91.5
aminomethyl: [N-]=[N+]=NC(=O)CCN, [N-]=[N+]=N[C]=O + [CH2]CN, 91.8

amino: Nc1cccc(C(=O)CC=O)c1, Nc1cccc(C(=O)[CH]C=O)c1 + [H], 89.7
cyclopropyl: O=CCC(=O)c1cccc(C2CC2)c1, O=C[CH]C(=O)c1cccc(C2CC2)c1 + [H], 89.7
methoxy: COc1cccc(C(=O)CC=O)c1, COc1cccc(C(=O)[CH]C=O)c1 + [H], 89.9
nitro: O=CCC(=O)c1cccc([N+](=O)[O-])c1, O=C[CH]C(=O)c1cccc([N+](=O)[O-])c1 + [H], 89.9
hydroxy: O=CCC(=O)c1cccc(O)c1, O=C[CH]C(=O)c1cccc(O)c1 + [H], 89.9
trifluoromethyl: O=CCC(=O)c1cccc(C(F)(F)F)c1, O=C[CH]C(=O)c1cccc(C(F)(F)F)c1 + [H], 90.1
chloro: O=CCC(=O)c1cccc(Cl)c1, O=C[CH]C(=O)c1cccc(Cl)c1 + [H], 90.1
methylthio: CSc1cccc(C(=O)CC=O)c1, CSc1cccc(C(=O)[CH]C=O)c1 + [H], 90.1
acetoxy: CC(=O)Oc1cccc(C(=O)CC=O)c1, CC(=O)Oc1cccc(C(=O)[CH]C=O)c1 + [H], 90.2
cyano: N#Cc1cccc(C(=O)CC=O)c1, N#Cc1cccc(C(=O)[CH]C=O)c1 + [H], 90.2
carboxy: O=CCC(=O)c1cccc(C(=O)O)c1, O=C[CH]C(=O)c1cccc(C(=O)O)c1 + [H], 90.2
fluoro: O=CCC(=O)c1cccc(F)c1, O=C[CH]C(=O)c1cccc(F)c1 + [H], 90.3
vinyl: C=Cc1cccc(C(=O)CC=O)c1, C=Cc1cccc(C(=O)[CH]C=O)c1 + [H], 90.3
acetyl: CC(=O)c1cccc(C(=O)CC=O)c1, CC(=O)c1cccc(C(=O)[CH]C=O)c1 + [H], 90.4
formyl: O=CCC(=O)c1cccc(C=O)c1, O=C[CH]C(=O)c1cccc(C=O)c1 + [H], 90.4
phenyl: O=CCC(=O)c1cccc(-c2ccccc2)c1, O=C[CH]C(=O)c1cccc(-c2ccccc2)c1 + [H], 90.4
benzyl: O=CCC(=O)c1cccc(Cc2ccccc2)c1, O=C[CH]C(=O)c1cccc(Cc2ccccc2)c1 + [H], 90.4
mercapto: O=CCC(=O)c1cccc(S)c1, O=C[CH]C(=O)c1cccc(S)c1 + [H], 90.4
methylsulfonyl: CS(=O)(=O)c1cccc(C(=O)CC=O)c1, CS(=O)(=O)c1cccc(C(=O)[CH]C=O)c1 + [H], 90.5
H: O=CCC(=O)c1ccccc1, O=C[CH]C(=O)c1ccccc1 + [H], 92.0